**Geometry and vibrations, computed (gas phase, Å, at the energy minimum)**

**C#C/C=C/C=C\COC, C8H10O**

Harmonic vibrations (cm^-1): 20, 91, 102, 130, 134, 209, 234, 302, 343, 386, 445, 504, 557, 617, 620, 656, 764, 865, 943, 965, 984, 1016, 1022, 1035, 1137, 1169, 1186, 1220, 1259, 1286, 1316, 1334, 1383, 1446, 1478, 1498, 1503, 1518, 1633, 1689, 2154, 2998, 3025, 3061, 3092, 3145, 3146, 3162, 3170, 3191, 3462
Zero-point energy: 98.1 kcal/mol
Entropy at 298.15 K (vibrations below 60 cm^-1 counted as 60): 417.1 J/(mol K)
Rotational constants (GHz): 3.547, 0.625, 0.571

19
C#C/C=C/C=C\COC C8H10O
C -1.74 -1.32 -2.69
H -1.10 1.49 1.99
C -2.70 -1.15 -3.40
C -0.61 -1.54 -1.86
C 1.07 -0.87 -0.21
H -0.44 1.32 3.63
H 0.43 1.74 0.22
H 1.47 -1.87 -0.27
H -0.26 -0.00 2.46
H -0.17 -2.53 -1.89
C -0.08 -0.60 -1.05
H -0.54 0.38 -1.03
C -0.27 1.08 2.59
C 1.27 1.43 0.86
C 1.66 0.01 0.62
H -3.55 -0.99 -4.03
H 2.50 -0.34 1.21
H 2.11 2.09 0.63
O 0.96 1.67 2.22

**C#C/C=C\C=C/COC, C8H10O**

Harmonic vibrations (cm^-1): 24, 43, 105, 117, 192, 211, 249, 306, 333, 387, 464, 545, 584, 621, 653, 715, 758, 813, 915, 946, 974, 993, 1019, 1028, 1129, 1163, 1186, 1219, 1240, 1277, 1318, 1367, 1404, 1466, 1478, 1498, 1502, 1518, 1615, 1688, 2152, 2997, 3024, 3061, 3091, 3144, 3157, 3175, 3181, 3201, 3462
Zero-point energy: 98.2 kcal/mol
Entropy at 298.15 K (vibrations below 60 cm^-1 counted as 60): 415.6 J/(mol K)
Rotational constants (GHz): 4.440, 0.624, 0.609

19
C#C/C=C\C=C/COC C8H10O
C 1.53 1.84 -0.90
C -0.72 -0.28 1.16
C 0.34 0.43 0.74
C -1.42 -2.44 -0.74
H -1.70 -3.49 -0.83
C 3.69 2.17 0.57
H 4.56 2.30 1.15
H -0.38 1.07 -1.22
C -2.01 -0.50 0.44
H -2.84 -0.13 1.04
H -1.56 -1.95 -1.71
C 0.44 1.13 -0.52
H -0.66 -0.77 2.13
H -2.04 0.03 -0.52
H -0.37 -2.36 -0.45
C 2.69 2.01 -0.10
H 1.53 2.33 -1.86
O -2.28 -1.87 0.23
H 1.20 0.49 1.39

**C#C/C=C/C=C/c1ccc(C#N)cc1, C13H9N**

Harmonic vibrations (cm^-1): 24, 51, 54, 96, 126, 170, 188, 212, 268, 298, 312, 405, 442, 470, 477, 486, 549, 556, 594, 620, 657, 658, 732, 744, 816, 846, 854, 860, 894, 951, 975, 988, 1011, 1025, 1037, 1130, 1173, 1197, 1222, 1239, 1247, 1308, 1320, 1332, 1340, 1367, 1443, 1545, 1601, 1640, 1654, 1675, 2153, 2279, 3147, 3160, 3162, 3172, 3185, 3197, 3211, 3213, 3462
Zero-point energy: 109.0 kcal/mol
Entropy at 298.15 K (vibrations below 60 cm^-1 counted as 60): 474.5 J/(mol K)
Rotational constants (GHz): 4.294, 0.198, 0.189

23
C#C/C=C/C=C/c1ccc(C#N)cc1 C13H9N
H 1.30 2.28 2.95
C -1.71 2.72 1.44
C -0.64 2.94 2.31
C 0.48 2.10 2.27
H 1.40 0.42 1.35
H -2.48 1.49 -0.13
C 1.28 -4.91 -3.81
C 0.52 1.06 1.37
C 0.39 -2.16 -1.74
C -0.69 4.03 3.24
C 1.40 -3.01 -2.00
H -0.53 -2.25 -2.29
N -0.73 4.90 4.00
C 1.32 -4.04 -2.98
H -2.58 3.36 1.48
C -0.54 0.82 0.48
H -1.44 -0.37 -1.08
C -1.65 1.66 0.54
H 1.23 -5.68 -4.54
C 0.48 -1.12 -0.74
H 2.33 -2.93 -1.44
C -0.53 -0.26 -0.50
H 1.41 -1.05 -0.19